## Conformers (computed, isolated molecules, atoms numbered as in the SMILES, hydrogens last, from a machine-learned potential, ±0.1 kcal/mol)

### C#CCC[C@H](Cl)[S@](C)=O

{"conformer": "1", "shape": "C2-C3-C4-C5 -60°; C3-C4-C5-Cl6 -70°; C4-C5-S7-C8 58°", "energy_above_the_lowest_kcal_per_mol": 0.00}
{"conformer": "2", "shape": "C2-C3-C4-C5 -59°; C3-C4-C5-Cl6 -64°; C4-C5-S7-C8 176°", "energy_above_the_lowest_kcal_per_mol": 0.19}
{"conformer": "3", "shape": "C2-C3-C4-C5 180°; C3-C4-C5-Cl6 -73°; C4-C5-S7-C8 56°", "energy_above_the_lowest_kcal_per_mol": 0.63}
{"conformer": "4", "shape": "C2-C3-C4-C5 57°; C3-C4-C5-Cl6 -174°; C4-C5-S7-C8 174°", "energy_above_the_lowest_kcal_per_mol": 0.66}
{"conformer": "5", "shape": "C2-C3-C4-C5 63°; C3-C4-C5-Cl6 -163°; C4-C5-S7-C8 58°", "energy_above_the_lowest_kcal_per_mol": 1.66}

### C#CCC[C@H](Cl)[S@@](C)=O

{"conformer": "1", "shape": "C2-C3-C4-C5 -60°; C3-C4-C5-Cl6 -65°; C4-C5-S7-C8 -169°", "energy_above_the_lowest_kcal_per_mol": 0.00}
{"conformer": "2", "shape": "C2-C3-C4-C5 -178°; C3-C4-C5-Cl6 -66°; C4-C5-S7-C8 -169°", "energy_above_the_lowest_kcal_per_mol": 0.99}
{"conformer": "3", "shape": "C2-C3-C4-C5 -178°; C3-C4-C5-Cl6 60°; C4-C5-S7-C8 -166°", "energy_above_the_lowest_kcal_per_mol": 1.12}
{"conformer": "4", "shape": "C2-C3-C4-C5 177°; C3-C4-C5-Cl6 -162°; C4-C5-S7-C8 -170°", "energy_above_the_lowest_kcal_per_mol": 2.00}
{"conformer": "5", "shape": "C2-C3-C4-C5 -61°; C3-C4-C5-Cl6 -67°; C4-C5-S7-C8 -81°", "energy_above_the_lowest_kcal_per_mol": 2.21}

### C#CCCC[C@H](Cl)C#CC

{"conformer": "1", "shape": "C2-C3-C4-C5 -54°; C3-C4-C5-C6 -53°; C4-C5-C6-Cl7 -56°", "energy_above_the_lowest_kcal_per_mol": 0.00}
{"conformer": "2", "shape": "C2-C3-C4-C5 54°; C3-C4-C5-C6 55°; C4-C5-C6-Cl7 179°", "energy_above_the_lowest_kcal_per_mol": 0.19}
{"conformer": "3", "shape": "C2-C3-C4-C5 63°; C3-C4-C5-C6 -176°; C4-C5-C6-Cl7 -62°", "energy_above_the_lowest_kcal_per_mol": 0.29}
{"conformer": "4", "shape": "C2-C3-C4-C5 -63°; C3-C4-C5-C6 178°; C4-C5-C6-Cl7 -176°", "energy_above_the_lowest_kcal_per_mol": 0.36}
{"conformer": "5", "shape": "C2-C3-C4-C5 -178°; C3-C4-C5-C6 180°; C4-C5-C6-Cl7 -175°", "energy_above_the_lowest_kcal_per_mol": 0.62}

### C#CCCC[C@H](Cl)C(=O)OC

{"conformer": "1", "shape": "C2-C3-C4-C5 -53°; C3-C4-C5-C6 -52°; C4-C5-C6-Cl7 -58°; C5-C6-C8-O9 25°; C6-C8-O10-C11 -177°", "energy_above_the_lowest_kcal_per_mol": 0.00}
{"conformer": "2", "shape": "C2-C3-C4-C5 -64°; C3-C4-C5-C6 178°; C4-C5-C6-Cl7 -176°; C5-C6-C8-O9 26°; C6-C8-O10-C11 -177°", "energy_above_the_lowest_kcal_per_mol": 0.15}
{"conformer": "3", "shape": "C2-C3-C4-C5 54°; C3-C4-C5-C6 56°; C4-C5-C6-Cl7 177°; C5-C6-C8-O9 -113°; C6-C8-O10-C11 -178°", "energy_above_the_lowest_kcal_per_mol": 0.33}
{"conformer": "4", "shape": "C2-C3-C4-C5 -178°; C3-C4-C5-C6 180°; C4-C5-C6-Cl7 -174°; C5-C6-C8-O9 28°; C6-C8-O10-C11 -177°", "energy_above_the_lowest_kcal_per_mol": 0.49}
{"conformer": "5", "shape": "C2-C3-C4-C5 63°; C3-C4-C5-C6 -178°; C4-C5-C6-Cl7 -65°; C5-C6-C8-O9 -123°; C6-C8-O10-C11 179°", "energy_above_the_lowest_kcal_per_mol": 0.67}

### C#CCCC[C@H](Cl)CC#N

{"conformer": "1", "shape": "C2-C3-C4-C5 -52°; C3-C4-C5-C6 -53°; C4-C5-C6-Cl7 -58°; C5-C6-C8-C9 56°", "energy_above_the_lowest_kcal_per_mol": 0.00}
{"conformer": "2", "shape": "C2-C3-C4-C5 180°; C3-C4-C5-C6 -179°; C4-C5-C6-Cl7 -65°; C5-C6-C8-C9 -64°", "energy_above_the_lowest_kcal_per_mol": 0.52}
{"conformer": "3", "shape": "C2-C3-C4-C5 63°; C3-C4-C5-C6 -175°; C4-C5-C6-Cl7 67°; C5-C6-C8-C9 -56°", "energy_above_the_lowest_kcal_per_mol": 0.54}
{"conformer": "4", "shape": "C2-C3-C4-C5 -62°; C3-C4-C5-C6 -178°; C4-C5-C6-Cl7 64°; C5-C6-C8-C9 -59°", "energy_above_the_lowest_kcal_per_mol": 0.65}
{"conformer": "5", "shape": "C2-C3-C4-C5 -180°; C3-C4-C5-C6 -175°; C4-C5-C6-Cl7 65°; C5-C6-C8-C9 -58°", "energy_above_the_lowest_kcal_per_mol": 0.88}